Computed reaction thermochemistry (isolated molecules, 298.15 K, ±4 kJ/mol)

| reaction | heat of reaction (kJ/mol) | ΔG (kJ/mol) |
| --- | --- | --- |
| Cc1ccc(CC(=O)CC(O)B(O)O)cc1 + methylamine, CN → CN=C(Cc1ccc(C)cc1)CC(O)B(O)O + water, O | -2.6 | 5.1 |
| Cc1ccc(CC(=O)CC(O)B(O)O)cc1 + chlorine, ClCl → Cc1ccc(CC(=O)CC(O)(Cl)B(O)O)cc1 + hydrogen chloride, Cl | -141.7 | -136.5 |
| Cc1ccc(CC(=O)CC(O)B(O)O)cc1 → Cc1ccc(CC(=O)C=CB(O)O)cc1 + water, O | 44.6 | -5.2 |
| Cc1ccc(CC(=O)CC(O)B(O)O)cc1 + methanol, CO → COC(O)(Cc1ccc(C)cc1)CC(O)B(O)O | -15.1 | 42.0 |
| CN(C)C(=O)CCF + methane, C → CCC(=O)N(C)C + fluoromethane, CF | 24.8 | 19.9 |
| CN(C)C(=O)CCF + methane, C → CCCF + N,N-dimethylformamide, CN(C)C=O | 23.3 | 16.7 |
| CN(C)C(=O)CCF + chlorine, ClCl → CN(CCl)C(=O)CCF + hydrogen chloride, Cl | -129.3 | -124.9 |
| CN(C)C(=O)CCF + water, O → dimethylamine, CNC + O=C(O)CCF | 27.5 | 24.0 |
| COC(=O)c1ccc2cnncc2c1 + chlorine, ClCl → O=C(OCCl)c1ccc2cnncc2c1 + hydrogen chloride, Cl | -115.5 | -111.6 |
| COC(=O)c1ccc2cnncc2c1 + chlorine, ClCl → COC(=O)c1ccc2c(Cl)nncc2c1 + hydrogen chloride, Cl | -124.0 | -121.4 |
| COC(=O)c1ccc2cnncc2c1 + water, O → methanol, CO + O=C(O)c1ccc2cnncc2c1 | 22.0 | 17.0 |
| COC(=O)c1ccc2cnncc2c1 + nitric acid, O[N+](=O)[O-] → COC(=O)c1ccc2cnnc([N+](=O)[O-])c2c1 + water, O | -99.8 | -94.4 |